Computed isomers (isolated molecules, 298.15 K)

C4H4ClNO3 (±0.4 kcal/mol)

isomer: ΔH relative to the lowest isomer listed (kcal/mol)
N#CCOC(=O)OCCl: 23.7
NC(=O)C(=O)C(=O)CCl: 18.2
O=C1NC(=O)[C@@H](Cl)[C@@H]1O: 0.0

C3H8N2O2Si (±0.18 kcal/mol)

NC(=O)/C(C[SiH3])=N\O: 4.4
NC(=O)/C(C[SiH3])=N/O: 0.0

C9H18N2O2 (±0.2 kcal/mol)

COC(=O)[C@@H]1NCCC[C@H]1N(C)C: 0.0
COC(=O)[C@@H]1NCCC[C@@H]1N(C)C: 1.8